**Enthalpies of isomers (calculated, gas phase, 298.15 K, ±1 kJ/mol)**

**C9H20N2**

{"isomer": "CN(C)[C@H]1CCCC[C@@H]1CN", "delta_h_relative_to_the_lowest_isomer_listed_kj_per_mol": 0}
{"isomer": "CN(C)[C@H]1CCCC[C@H]1CN", "delta_h_relative_to_the_lowest_isomer_listed_kj_per_mol": 10}

**C10H18N2OS**

{"isomer": "NC(=O)[C@H]1CC[C@H]2NCC[C@@H]2CCS1", "delta_h_relative_to_the_lowest_isomer_listed_kj_per_mol": 0}
{"isomer": "NC(=O)[C@H]1CC[C@@H]2NCC[C@H]2CCS1", "delta_h_relative_to_the_lowest_isomer_listed_kj_per_mol": 3}
{"isomer": "NC(=O)[C@H]1CC[C@H]2NCC[C@H]2CCS1", "delta_h_relative_to_the_lowest_isomer_listed_kj_per_mol": 4}
{"isomer": "NC(=O)[C@H]1CC[C@@H]2NCC[C@@H]2CCS1", "delta_h_relative_to_the_lowest_isomer_listed_kj_per_mol": 8}

**C10H12N2O3**

{"isomer": "COc1ccc(CC(=O)O/N=C\\N)cc1", "delta_h_relative_to_the_lowest_isomer_listed_kj_per_mol": 0}
{"isomer": "COc1ccc(CC(=O)O/N=C/N)cc1", "delta_h_relative_to_the_lowest_isomer_listed_kj_per_mol": 15}